Computed tautomeric equilibria (isolated molecules, 298.15 K, ±0.3 to 0.8 kcal/mol)

tautomer A: tautomer B, ΔH (A to B) (kcal/mol), ΔG (A to B) (kcal/mol), B at equilibrium (%)
COc1nn[nH]n1: COc1nnn[nH]1, 0.3, 0.1, 44
NC(O)=C1CC(CO)CCC1C(=O)O: NC(=O)C1CC(CO)CCC1C(=O)O, -24.9, -25.6, >99
N=C(O)C1CC(CO)CCC1C(=O)O: NC(=O)C1CC(CO)CCC1C(=O)O, -15.0, -15.8, >99
N=C(O)C1CC(CO)CCC1=C(O)O: NC(=O)C1CC(CO)CCC1C(=O)O, -38.4, -39.1, >99
NC(O)=C1CC(CO)CCC1=C(O)O: NC(=O)C1CC(CO)CCC1C(=O)O, -44.6, -44.5, >99
CCC1CC(c2ccccc2)=C(O)O1: CCC1CC(c2ccccc2)C(=O)O1, -18.8, -18.6, >99
C=C(O)C1C=COC1: CC(=O)C1C=COC1, -11.1, -11.9, >99
CC(O)=C1C=COC1: CC(=O)C1C=COC1, -6.2, -6.3, >99
O=C(N=c1nc(Cl)c2snnc2[nH]1)C(F)(Br)CCO: O=C(Nc1nc(Cl)c2snnc2n1)C(F)(Br)CCO, -10.8, -10.4, >99
O=C(N=c1nc2nnsc2c(Cl)[nH]1)C(F)(Br)CCO: O=C(Nc1nc(Cl)c2snnc2n1)C(F)(Br)CCO, -15.3, -15.6, >99
OCCC(F)(Br)C(O)=Nc1nc(Cl)c2snnc2n1: O=C(Nc1nc(Cl)c2snnc2n1)C(F)(Br)CCO, -8.4, -8.1, >99
COC(O)=C1CCCC1S(C)(=O)=O: COC(=O)C1CCCC1S(C)(=O)=O, -20.3, -20.6, >99
C=C(O)Nc1cccc(NCC(F)(F)F)c1: CC(=O)Nc1cccc(NCC(F)(F)F)c1, -24.8, -25.3, >99
CC(O)=Nc1cccc(NCC(F)(F)F)c1: CC(=O)Nc1cccc(NCC(F)(F)F)c1, -10.2, -10.7, >99
OB(O)C=C(S)OCC1CCC1: OB(O)CC(=S)OCC1CCC1, -12.7, -12.5, >99
CC(=C(O)C=CNO)c1nncs1: CC(C(=O)CC=NO)c1nncs1, -7.2, -7.3, >99
CC(C(=O)CC=NO)=C1NN=CS1: CC(C(=O)CC=NO)c1nncs1, -3.0, -2.9, >99
CC(C(=O)C=CNO)c1nncs1: CC(C(=O)CC=NO)c1nncs1, -4.8, -4.9, >99
CC(C(O)=CC=NO)=C1NN=CS1: CC(C(=O)CC=NO)c1nncs1, -14.0, -13.8, >99
CS(=O)(=O)N1CC(N)C=C1O: CS(=O)(=O)N1CC(N)CC1=O, -19.2, -19.2, >99
CN(C)COC(O)=NCC#N: CN(C)COC(=O)NCC#N, -17.3, -17.5, >99
C=C(O)N=c1nc[nH]c(Cl)n1: CC(=O)Nc1ncnc(Cl)n1, -39.2, -39.2, >99
CC(=O)N=c1nc[nH]c(Cl)n1: CC(=O)Nc1ncnc(Cl)n1, -24.1, -23.1, >99
C=C(O)N=c1ncnc(Cl)[nH]1: CC(=O)Nc1ncnc(Cl)n1, -32.8, -33.2, >99
CC(=O)N=c1ncnc(Cl)[nH]1: CC(=O)Nc1ncnc(Cl)n1, -12.7, -12.7, >99